Conformers (calculated, isolated molecules, atoms numbered as in the SMILES, hydrogens last, from a machine-learned potential, ±0.4 kJ/mol)

Fc1ccc([C@@H](CCl)c2ccccc2)cc1:

conformer: shape | energy above the lowest (kJ/mol)
1: C4-C5-C6-C7 161°; C5-C6-C7-Cl8 -62°; C5-C6-C9-C10 142° | 0.0
2: C4-C5-C6-C7 85°; C5-C6-C7-Cl8 59°; C5-C6-C9-C10 56° | 4.7

Fc1ccc([C@@H](Cl)c2ccccc2)cc1:

1: C4-C5-C6-Cl7 158°; C5-C6-C8-C9 -48° | 0.0
2: C4-C5-C6-Cl7 122°; C5-C6-C8-C9 90° | 1.0

Fc1ccc([C@@H](S)c2ccccc2)cc1:

1: C4-C5-C6-S7 120°; C5-C6-S7-H19 -47°; C5-C6-C8-C9 91° | 0.0
2: C4-C5-C6-S7 80°; C5-C6-S7-H19 44°; C5-C6-C8-C9 71° | 0.3

Fc1ccc([C@@H]([SiH3])c2ccccc2)cc1:

1: C4-C5-C6-Si7 143°; C5-C6-C8-C9 -32° | 0.0
2: C4-C5-C6-Si7 80°; C5-C6-C8-C9 -87° | 0.0

N#C[C@@H](C=O)c1ccccc1:

1: C2-C3-C4-O5 -135°; C2-C3-C6-C7 -13° | 0.0
2: C2-C3-C4-O5 2°; C2-C3-C6-C7 145° | 4.4
3: C2-C3-C4-O5 148°; C2-C3-C6-C7 162° | 6.1

N#C[C@@H](N)c1ccccc1:

1: C2-C3-N4-H12 67°; C2-C3-C5-C6 148° | 0.0
2: C2-C3-N4-H12 -178°; C2-C3-C5-C6 110° | 0.2